Reaction enthalpies from bond strengths, calculated (isolated molecules, 298.15 K, bond dissociation enthalpies in kcal/mol, ±0.5 kcal/mol)

NN=CC1CO1 + ClCl → Cl + NN=CC1(Cl)CO1: ΔH -29.0 kcal/mol
  broken: H-C in NN=CC1CO1 92.4, Cl-Cl in ClCl 57.8
  formed: H-Cl in Cl 103.0, C-Cl in NN=CC1(Cl)CO1 76.2

Nc1ccc(C(=O)C=O)cc1 + ClCl → Nc1ccc(C(=O)C=O)cc1Cl + Cl: ΔH -29.9 kcal/mol
  broken: C-H in Nc1ccc(C(=O)C=O)cc1 113.3, Cl-Cl in ClCl 57.8
  formed: C-Cl in Nc1ccc(C(=O)C=O)cc1Cl 98.0, H-Cl in Cl 103.0